Computed conformers (isolated molecules, atoms numbered as in the SMILES, hydrogens last, from a machine-learned potential, ±0.004 eV)

O=C(O)c1cc(Br)ccn1

conformer,shape,relative energy (eV)
1,O1-C2-O3-H11 180°; O1-C2-C4-C5 0°; hydrogen bond O3-H···N10 1.99 Å,0.000
2,O1-C2-O3-H11 0°; O1-C2-C4-C5 0°,0.148
3,O1-C2-O3-H11 0°; O1-C2-C4-C5 180°,0.203

NCCC#CC=O

conformer,shape,relative energy (eV)
1,H8-N1-C2-C3 177°; N1-C2-C3-C4 63°,0.000
2,H8-N1-C2-C3 72°; N1-C2-C3-C4 180°,0.037
3,H8-N1-C2-C3 59°; N1-C2-C3-C4 179°,0.048
4,H8-N1-C2-C3 171°; N1-C2-C3-C4 -64°,0.078

CO[C@@]1(P(C)C)CCCNC1

conformer,shape,relative energy (eV)
1,C1-O2-C3-P4 -71°; O2-C3-P4-C5 -175°; O2 on C3 axial; P4 on C3 equatorial,0.000
2,C1-O2-C3-P4 -60°; O2-C3-P4-C5 99°; O2 on C3 axial; P4 on C3 equatorial,0.070
3,C1-O2-C3-P4 -75°; O2-C3-P4-C5 -25°; O2 on C3 axial; P4 on C3 equatorial,0.072
4,C1-O2-C3-P4 168°; O2-C3-P4-C5 -48°; O2 on C3 equatorial; P4 on C3 axial,0.077
5,C1-O2-C3-P4 90°; O2-C3-P4-C5 -52°; O2 on C3 axial; P4 on C3 equatorial,0.114

CS(=O)(=O)COC(=N)C[N+](=O)[O-]

conformer,shape,relative energy (eV)
1,C1-S2-C5-O6 -112°; S2-C5-O6-C7 77°; C5-O6-C7-N8 10°; O6-C7-C9-N10 -156°; C7-C9-N10-O11 118°; hydrogen bond N8-H···O12 2.16 Å,0.000
2,C1-S2-C5-O6 -75°; S2-C5-O6-C7 98°; C5-O6-C7-N8 -4°; O6-C7-C9-N10 160°; C7-C9-N10-O11 64°; hydrogen bond N8-H···O11 2.19 Å,0.022
3,C1-S2-C5-O6 -110°; S2-C5-O6-C7 80°; C5-O6-C7-N8 3°; O6-C7-C9-N10 167°; C7-C9-N10-O11 54°; hydrogen bond N8-H···O11 2.14 Å,0.025
4,C1-S2-C5-O6 62°; S2-C5-O6-C7 91°; C5-O6-C7-N8 19°; O6-C7-C9-N10 74°; C7-C9-N10-O11 92°,0.074

CC(C)[C@@H]1CC[C@@H]1NC(=O)[C@]1(CO)CCC[C@@](N)(C(F)F)S1

conformer,shape,relative energy (eV)
1,C1-C2-C4-C5 -66°; C6-C7-N8-C9 76°; C7-N8-C9-O10 -3°; N8-C9-C11-C12 -162°; C9-C11-C12-O13 -65°; C9 on C11 axial; C12 on C11 equatorial; N18 on C17 axial; C19 on C17 equatorial; hydrogen bond N8-H···N18 2.03 Å; hydrogen bond O13-H···O10 1.91 Å,0.000
2,C1-C2-C4-C5 177°; C6-C7-N8-C9 156°; C7-N8-C9-O10 -4°; N8-C9-C11-C12 -159°; C9-C11-C12-O13 55°; C9 on C11 equatorial; C12 on C11 axial; N18 on C17 equatorial; C19 on C17 axial; hydrogen bond O13-H···O10 2.18 Å,0.229
3,C1-C2-C4-C5 -63°; C6-C7-N8-C9 150°; C7-N8-C9-O10 -4°; N8-C9-C11-C12 -48°; C9-C11-C12-O13 73°; C9 on C11 equatorial; C12 on C11 axial; N18 on C17 equatorial; C19 on C17 axial; hydrogen bond N8-H···O13 2.00 Å,0.285
4,C1-C2-C4-C5 -80°; C6-C7-N8-C9 127°; C7-N8-C9-O10 -2°; N8-C9-C11-C12 -159°; C9-C11-C12-O13 -68°; hydrogen bond O13-H···O10 1.98 Å,0.307
5,C1-C2-C4-C5 33°; C6-C7-N8-C9 172°; C7-N8-C9-O10 1°; N8-C9-C11-C12 -153°; C9-C11-C12-O13 -67°; C9 on C11 equatorial; C12 on C11 axial; N18 on C17 equatorial; C19 on C17 axial; hydrogen bond O13-H···O10 1.94 Å,0.333

C=CCCC(=O)O[C@@H](C=C)CC(C)=O

conformer,shape,relative energy (eV)
1,C1-C2-C3-C4 119°; C2-C3-C4-C5 176°; C3-C4-C5-O6 -6°; C4-C5-O7-C8 179°; C5-O7-C8-C9 158°,0.000
2,C1-C2-C3-C4 -117°; C2-C3-C4-C5 -68°; C3-C4-C5-O6 -13°; C4-C5-O7-C8 -180°; C5-O7-C8-C9 160°,0.012
3,C1-C2-C3-C4 -2°; C2-C3-C4-C5 -66°; C3-C4-C5-O6 131°; C4-C5-O7-C8 -178°; C5-O7-C8-C9 152°,0.021
4,C1-C2-C3-C4 -117°; C2-C3-C4-C5 -177°; C3-C4-C5-O6 2°; C4-C5-O7-C8 175°; C5-O7-C8-C9 145°,0.026
5,C1-C2-C3-C4 112°; C2-C3-C4-C5 64°; C3-C4-C5-O6 25°; C4-C5-O7-C8 -179°; C5-O7-C8-C9 156°,0.044